Calculated isomers (gas phase, 298.15 K)

**C10H14BrF3OS (±0.011 eV)**

isomer	relative enthalpy (eV)
FC(F)(F)O[C@H]1SCC[C@@H]2C[C@H](Br)CC[C@H]21	0.000
FC(F)(F)O[C@H]1SCC[C@H]2C[C@@H](Br)CC[C@@H]21	0.096
FC(F)(F)O[C@H]1SCC[C@H]2C[C@H](Br)CC[C@H]21	0.186
FC(F)(F)O[C@H]1SCC[C@H]2C[C@H](Br)CC[C@@H]21	0.283

**C11H7NS (±0.02 eV)**

isomer	relative enthalpy (eV)
C#Cc1ccc2ccc(S)nc2c1	0.000
C#Cc1cccnc1-c1cccs1	0.505

**C5H6ClF3 (±0.008 eV)**

isomer	relative enthalpy (eV)
C/C(=C\C(F)(F)F)CCl	0.000
C/C(=C/C(F)(F)F)CCl	0.006

**C10H11NO (±0.01 eV)**

isomer	relative enthalpy (eV)
C/C(=C\c1ccccc1)C(N)=O	0.000
C/C(=C/c1ccccc1)C(N)=O	0.013

**C8H11N5O3 (±0.03 eV)**

isomer	relative enthalpy (eV)
CC(C)(C)C(=O)n1nc(O)nc1N(O)C#N	0.000
O=C(Nc1cnn[nH]1)[C@H]1CCC[C@@H]1[N+](=O)[O-]	0.581

**C6H5ClF3N5O4S (±0.013 eV)**

isomer	relative enthalpy (eV)
N[C@](CCl)([C@@H](OC(=O)c1nnns1)C(F)(F)F)[N+](=O)[O-]	0.000
N[C@](CCl)([C@H](OC(=O)c1nnns1)C(F)(F)F)[N+](=O)[O-]	0.046

**C6H10O2S (±0.018 eV)**

isomer	relative enthalpy (eV)
CS/C(C)=C\CC(=O)O	0.000
CC(C)(C)C(=O)C(=O)S	0.021
CC(=O)[C@H](CS)CC=O	0.299
C=CC[C@H](S)OC(C)=O	0.309
C=CCC(=O)OCSC	0.602
O=C(CC1CC1)OCS	0.738
O=C(/C=C/CCO)CS	0.877
C#CCC[C@](O)(S)OC	2.113
C[S@](=O)/C=C/[C@H]1C[C@@H]1O	2.433
C#CCC[C@H](O)[S@](C)=O	2.476
CS/C=C/OC[C@H]1CO1	2.498
C=CO[C@H](C=C)[S@@](C)=O	2.505

**C13H14N6O3S (±0.014 eV)**

isomer	relative enthalpy (eV)
O=C(N[C@H]1CC[C@@H]1NS(=O)(=O)c1cccnc1)c1ncncn1	0.000
O=C(N[C@H]1CC[C@H]1NS(=O)(=O)c1cccnc1)c1ncncn1	0.046